Geometry, computed (gas phase, Å, at the energy minimum):

F/C=C/c1cccc(-c2ccc(F)cc2)c1, C14H10F2

Rotational constants (GHz): 0.995, 0.237, 0.198

26
C14H10F2
F -3.8009 -2.5580 2.7913
C -2.7652 -1.9143 2.2326
C -2.5146 -0.6421 2.5206
C -1.4046 0.1275 1.9477
C -0.9106 1.2302 2.6481
C 0.1591 1.9608 2.1471
C 0.7452 1.6069 0.9395
C 0.2584 0.5162 0.2129
C 0.8596 0.1470 -1.0871
C 0.0581 -0.2595 -2.1568
C 0.6152 -0.6057 -3.3813
C 1.9888 -0.5414 -3.5232
F 2.5363 -0.8743 -4.7032
C 2.8178 -0.1438 -2.4906
C 2.2430 0.1999 -1.2736
C -0.8169 -0.2077 0.7253
H -2.1952 -2.5474 1.5696
H -3.1506 -0.1519 3.2463
H -1.3636 1.5077 3.5904
H 0.5299 2.8154 2.6952
H 1.5585 2.1962 0.5390
H -1.0164 -0.2836 -2.0397
H 0.0033 -0.9115 -4.2166
H 3.8864 -0.1143 -2.6415
H 2.8802 0.4938 -0.4512
H -1.2012 -1.0460 0.1592

F/C=C\c1cccc(-c2ccc(F)cc2)c1, C14H10F2

Rotational constants (GHz): 0.990, 0.274, 0.219

26
C14H10F2
F 3.5419 1.2820 0.2040
C 3.7183 1.4274 -1.1193
C 2.8093 1.0696 -2.0231
C 1.4885 0.4696 -1.8264
C 0.8029 0.0044 -2.9531
C -0.4528 -0.5732 -2.8277
C -1.0464 -0.6905 -1.5782
C -0.3867 -0.2237 -0.4382
C -1.0125 -0.3343 0.8977
C -2.3880 -0.1530 1.0626
C -2.9808 -0.2483 2.3154
C -2.1785 -0.5282 3.4058
F -2.7435 -0.6200 4.6209
C -0.8139 -0.7157 3.2868
C -0.2387 -0.6174 2.0265
C 0.8757 0.3532 -0.5742
H 4.6774 1.8599 -1.3574
H 3.1154 1.2407 -3.0468
H 1.2620 0.0938 -3.9287
H -0.9670 -0.9402 -3.7046
H -2.0141 -1.1632 -1.4824
H -3.0014 0.0875 0.2056
H -4.0411 -0.0996 2.4541
H -0.2242 -0.9393 4.1631
H 0.8243 -0.7797 1.9166
H 1.3741 0.7383 0.3011

F/C=C/c1cccc(-c2ccco2)c1, C12H9FO

Rotational constants (GHz): 1.196, 0.382, 0.290

23
C12H9FO
F -2.8404 3.8349 1.6411
C -2.0979 2.8676 1.0817
C -0.7712 2.9290 1.0926
C 0.0979 1.9034 0.5045
C 1.3803 2.2582 0.0821
C 2.2137 1.3135 -0.5067
C 1.7837 0.0073 -0.6759
C 0.5089 -0.3719 -0.2413
C 0.0662 -1.7508 -0.3929
C 0.6648 -2.8746 -0.8793
C -0.2905 -3.9299 -0.7569
C -1.3957 -3.3718 -0.2071
O -1.1992 -2.0469 0.0214
C -0.3202 0.5788 0.3520
H -2.6994 2.0889 0.6377
H -0.3053 3.8011 1.5336
H 1.7189 3.2781 0.2055
H 3.2019 1.6001 -0.8375
H 2.4361 -0.7208 -1.1368
H 1.6631 -2.9461 -1.2721
H -0.1684 -4.9609 -1.0363
H -2.3570 -3.7587 0.0742
H -1.2899 0.2715 0.7161

F/C=C/c1cccc(Br)c1, C8H6BrF

Rotational constants (GHz): 1.616, 0.438, 0.346

16
C8H6BrF
F -3.8502 -1.3510 -0.1695
C -2.5280 -1.2121 -0.0028
C -1.9187 -0.0635 -0.2751
C -0.4749 0.1465 -0.1189
C 0.0083 1.4345 0.1231
C 1.3678 1.6619 0.2939
C 2.2749 0.6112 0.2218
C 1.7893 -0.6650 -0.0321
Br 3.0048 -2.1049 -0.1692
C 0.4373 -0.9100 -0.2100
H -2.0612 -2.1093 0.3750
H -2.5231 0.7725 -0.6020
H -0.6892 2.2587 0.1831
H 1.7270 2.6634 0.4826
H 3.3344 0.7766 0.3449
H 0.1013 -1.9093 -0.4449

F/C=C/c1cccc(Cc2ccccc2)c1, C15H13F

Rotational constants (GHz): 0.666, 0.339, 0.252

29
C15H13F
F 3.9506 1.0140 -2.7965
C 2.9743 0.5246 -2.0157
C 3.0413 -0.7099 -1.5298
C 2.0098 -1.3065 -0.6730
C 2.3690 -2.3211 0.2205
C 1.4221 -2.8794 1.0664
C 0.1027 -2.4374 1.0292
C -0.2797 -1.4398 0.1362
C -1.7085 -0.9538 0.0714
C -1.8246 0.5297 0.3228
C -1.4506 1.0610 1.5588
C -1.5316 2.4259 1.7979
C -1.9852 3.2850 0.7997
C -2.3586 2.7672 -0.4333
C -2.2783 1.3961 -0.6678
C 0.6790 -0.8889 -0.7115
H 2.1861 1.2415 -1.8409
H 3.9238 -1.2962 -1.7517
H 3.3962 -2.6586 0.2573
H 1.7105 -3.6576 1.7587
H -0.6344 -2.8760 1.6891
H -2.3022 -1.5001 0.8061
H -2.1281 -1.1830 -0.9099
H -1.0851 0.3978 2.3328
H -1.2399 2.8218 2.7606
H -2.0464 4.3479 0.9846
H -2.7138 3.4262 -1.2131
H -2.5740 0.9964 -1.6295
H 0.3757 -0.1270 -1.4193

FC/C=C/c1cccc(-c2ccco2)c1, C13H11FO

Rotational constants (GHz): 0.979, 0.292, 0.228

26
C13H11FO
F 1.7145 3.7732 3.2660
C 1.6319 2.4094 3.5394
C 1.0809 1.6873 2.3628
C -0.0378 0.9579 2.4308
C -0.6500 0.1896 1.3411
C -1.9288 -0.3377 1.5277
C -2.5543 -1.0533 0.5118
C -1.9104 -1.2551 -0.6974
C -0.6232 -0.7424 -0.9013
C 0.0552 -0.9626 -2.1710
C -0.3187 -1.5631 -3.3361
C 0.7926 -1.4504 -4.2268
C 1.7570 -0.7923 -3.5396
O 1.3278 -0.4864 -2.2872
C -0.0034 -0.0280 0.1211
H 2.6429 2.0780 3.7778
H 0.9944 2.2824 4.4133
H 1.6358 1.7819 1.4374
H -0.5706 0.9255 3.3764
H -2.4352 -0.1823 2.4712
H -3.5449 -1.4564 0.6670
H -2.3980 -1.8163 -1.4821
H -1.2681 -2.0250 -3.5394
H 0.8613 -1.8075 -5.2384
H 2.7539 -0.4766 -3.7837
H 0.9953 0.3502 -0.0407